Electron affinities of radicals, computed (gas phase, 298.15 K, ±0.02 eV):

radical	anion	electron affinity (eV)
CN(C)C1CCCC(C[O])C1	CN(C)C1CCCC(C[O-])C1	1.975